Calculated vibrations of O=C(CCc1ccccc1)/N=C/Br, C10H10BrNO (gas phase, harmonic)

Frequencies (harmonic, cm-1): 28, 48, 67, 78, 126, 152, 167, 201, 252, 337, 354, 410, 458, 500, 559, 585, 628, 695, 713, 756, 764, 786, 827, 865, 921, 934, 963, 988, 991, 1009, 1018, 1021, 1050, 1098, 1136, 1174, 1200, 1211, 1224, 1241, 1316, 1330, 1352, 1371, 1376, 1483, 1486, 1498, 1533, 1631, 1652, 1681, 1779, 3056, 3067, 3108, 3127, 3129, 3168, 3179, 3190, 3198, 3209
Zero-point energy: 469 kJ/mol
Entropy at 298.15 K (vibrations below 60 cm^-1 counted as 60): 472.5 J/(mol K)
Rotational constants (GHz): 0.763, 0.438, 0.328